Calculated conformers (isolated molecules, atoms numbered as in the SMILES, hydrogens last, ±0.1 kcal/mol):

C#CC[C@@H](N)C(=O)NCS:

conformer: shape, relative energy (kcal/mol)
1: C2-C3-C4-N5 -54°; C3-C4-N5-H15 39°; C3-C4-C6-O7 37°; C4-C6-N8-C9 175°; C6-N8-C9-S10 -76°, 0.00
2: C2-C3-C4-N5 61°; C3-C4-N5-H15 -44°; C3-C4-C6-O7 78°; C4-C6-N8-C9 -176°; C6-N8-C9-S10 75°, 0.15
3: C2-C3-C4-N5 61°; C3-C4-N5-H15 -44°; C3-C4-C6-O7 78°; C4-C6-N8-C9 -176°; C6-N8-C9-S10 91°, 1.59
4: C2-C3-C4-N5 -53°; C3-C4-N5-H15 39°; C3-C4-C6-O7 42°; C4-C6-N8-C9 179°; C6-N8-C9-S10 -173°, 2.42

CC(C)CC#CCCl:

1: C1-C2-C4-C5 61°, 0.00
2: C1-C2-C4-C5 -175°, 0.03
3: C1-C2-C4-C5 -63°, 0.09
4: C1-C2-C4-C5 175°, 0.15
5: C1-C2-C4-C5 -62°, 0.19

C[C@@H]1CCN[C@@H]([Si](C)(C)C)C1:

1: N5-C6-Si7-C8 55°; C1 on C2 axial; Si7 on C6 equatorial, 0.00
2: N5-C6-Si7-C8 -41°; C1 on C2 equatorial; Si7 on C6 axial, 0.96
3: N5-C6-Si7-C8 55°, 3.58
4: N5-C6-Si7-C8 57°, 4.23
5: N5-C6-Si7-C8 -53°, 4.46